Computed conformers (isolated molecules, atoms numbered as in the SMILES, hydrogens last, machine-learned potential, ±0.4 kJ/mol):

N#CCc1cc(CCl)[nH]n1

{"conformer": "1", "shape": "C2-C3-C4-C5 -32°; C5-C6-C7-Cl8 -144°", "energy_above_the_lowest_kj_per_mol": 0.0}
{"conformer": "2", "shape": "C2-C3-C4-C5 -19°; C5-C6-C7-Cl8 142°", "energy_above_the_lowest_kj_per_mol": 0.1}

16
N#CCc1cc(CCl)[nH]n1 conformer 1, 0.0 kJ/mol
N -2.45 -1.07 2.88
C -1.37 -1.23 2.51
C -0.01 -1.44 1.99
C 0.28 -0.56 0.82
C -0.61 -0.09 -0.18
C 0.19 0.64 -1.03
C -0.16 1.44 -2.23
Cl 1.09 1.32 -3.50
N 1.44 0.57 -0.53
N 1.52 -0.16 0.59
H 0.71 -1.24 2.78
H 0.09 -2.49 1.72
H -1.67 -0.24 -0.24
H -1.09 1.10 -2.66
H -0.25 2.50 -1.99
H 2.28 0.94 -0.94

16
N#CCc1cc(CCl)[nH]n1 conformer 2, 0.1 kJ/mol
N -2.09 -2.89 1.59
C -1.60 -2.58 0.59
C -0.99 -2.15 -0.67
C -0.24 -0.86 -0.52
C -0.36 0.11 0.49
C 0.53 1.10 0.13
C 0.82 2.42 0.75
Cl 2.57 2.80 0.68
N 1.10 0.69 -1.03
N 0.66 -0.52 -1.43
H -1.77 -2.05 -1.42
H -0.31 -2.93 -1.02
H -1.00 0.09 1.36
H 0.53 2.41 1.79
H 0.31 3.23 0.24
H 1.85 1.13 -1.52

N#CCc1cc(CF)[nH]n1

{"conformer": "1", "shape": "C2-C3-C4-C5 22°; C5-C6-C7-F8 142°", "energy_above_the_lowest_kj_per_mol": 0.0}
{"conformer": "2", "shape": "C2-C3-C4-C5 25°; C5-C6-C7-F8 -146°", "energy_above_the_lowest_kj_per_mol": 0.1}

16
N#CCc1cc(CF)[nH]n1 conformer 1, 0.0 kJ/mol
N -3.33 0.44 1.98
C -2.63 -0.38 1.56
C -1.72 -1.40 1.03
C -0.59 -0.79 0.26
C -0.08 0.52 0.33
C 0.97 0.53 -0.56
C 1.90 1.61 -1.00
F 3.18 1.09 -1.16
N 1.03 -0.71 -1.09
N 0.09 -1.54 -0.60
H -2.28 -2.08 0.39
H -1.34 -1.98 1.87
H -0.43 1.34 0.93
H 1.93 2.40 -0.25
H 1.60 2.03 -1.96
H 1.72 -1.07 -1.73

16
N#CCc1cc(CF)[nH]n1 conformer 2, 0.1 kJ/mol
N -0.13 1.66 -3.53
C 0.09 1.91 -2.42
C 0.40 2.19 -1.02
C 0.14 1.00 -0.14
C 0.13 -0.37 -0.49
C -0.12 -1.02 0.69
C -0.22 -2.47 1.03
F -1.17 -2.65 2.02
N -0.23 -0.06 1.64
N -0.10 1.18 1.15
H 1.44 2.49 -0.95
H -0.21 3.03 -0.68
H 0.27 -0.80 -1.47
H 0.72 -2.85 1.42
H -0.51 -3.04 0.15
H -0.50 -0.19 2.60

N#CCc1cc(Cc2ccccc2)[nH]n1

{"conformer": "1", "shape": "C2-C3-C4-C5 -37°; C5-C6-C7-C8 150°; C6-C7-C8-C9 -77°", "energy_above_the_lowest_kj_per_mol": 0.0}
{"conformer": "2", "shape": "C2-C3-C4-C5 27°; C5-C6-C7-C8 -148°; C6-C7-C8-C9 71°", "energy_above_the_lowest_kj_per_mol": 0.1}
{"conformer": "3", "shape": "C2-C3-C4-C5 -31°; C5-C6-C7-C8 -168°; C6-C7-C8-C9 -97°", "energy_above_the_lowest_kj_per_mol": 0.1}
{"conformer": "4", "shape": "C2-C3-C4-C5 -36°; C5-C6-C7-C8 143°; C6-C7-C8-C9 -69°", "energy_above_the_lowest_kj_per_mol": 0.2}
{"conformer": "5", "shape": "C2-C3-C4-C5 -12°; C5-C6-C7-C8 -150°; C6-C7-C8-C9 -113°", "energy_above_the_lowest_kj_per_mol": 0.4}

N#Cc1cc(B(O)O)[nH]n1

{"conformer": "1", "shape": "C4-C5-B6-O7 -1°; C5-B6-O7-H12 0°; C5-B6-O8-H13 180°", "energy_above_the_lowest_kj_per_mol": 0.0}
{"conformer": "2", "shape": "C4-C5-B6-O7 0°; C5-B6-O7-H12 -180°; C5-B6-O8-H13 -180°", "energy_above_the_lowest_kj_per_mol": 9.1}
{"conformer": "3", "shape": "C4-C5-B6-O7 -1°; C5-B6-O7-H12 180°; C5-B6-O8-H13 -1°", "energy_above_the_lowest_kj_per_mol": 14.9}

14
N#Cc1cc(B(O)O)[nH]n1 conformer 1, 0.0 kJ/mol
N -1.15 1.60 -3.96
C -1.04 1.22 -2.88
C -0.83 0.74 -1.55
C 0.35 0.20 -1.00
C 0.03 -0.10 0.31
B 0.82 -0.72 1.50
O 2.12 -1.12 1.42
O 0.14 -0.85 2.66
N -1.27 0.26 0.45
N -1.82 0.77 -0.65
H 1.29 0.07 -1.51
H 2.52 -1.00 0.57
H 0.67 -1.24 3.36
H -1.82 0.18 1.28

14
N#Cc1cc(B(O)O)[nH]n1 conformer 2, 9.1 kJ/mol
N -3.51 0.09 -2.84
C -2.54 0.19 -2.23
C -1.36 0.28 -1.43
C -1.05 -0.43 -0.26
C 0.20 0.02 0.12
B 1.13 -0.32 1.31
O 0.71 -1.26 2.19
O 2.32 0.36 1.35
N 0.53 0.95 -0.82
N -0.38 1.13 -1.77
H -1.65 -1.17 0.24
H 1.31 -1.46 2.91
H 2.90 0.14 2.08
H 1.39 1.48 -0.85

14
N#Cc1cc(B(O)O)[nH]n1 conformer 3, 14.9 kJ/mol
N 0.54 -1.32 4.21
C 0.35 -0.81 3.19
C 0.13 -0.24 1.90
C 0.30 -0.85 0.64
C -0.04 0.12 -0.28
B -0.05 0.03 -1.84
O 0.36 -1.15 -2.37
O -0.43 1.03 -2.68
N -0.39 1.20 0.47
N -0.30 1.02 1.78
H 0.63 -1.85 0.43
H 0.33 -1.14 -3.33
H -0.72 1.85 -2.27
H -0.69 2.11 0.15

N#Cc1cc([C@H]2CO2)[nH]n1

{"conformer": "1", "shape": "C4-C5-C6-C7 119°", "energy_above_the_lowest_kj_per_mol": 0.0}
{"conformer": "2", "shape": "C4-C5-C6-C7 -52°", "energy_above_the_lowest_kj_per_mol": 9.2}

15
N#Cc1cc([C@H]2CO2)[nH]n1 conformer 1, 0.0 kJ/mol
N 2.09 4.06 0.66
C 1.63 3.04 0.34
C 1.05 1.78 0.00
C 0.68 0.75 0.90
C 0.18 -0.23 0.08
C -0.41 -1.56 0.34
C -1.78 -1.86 -0.06
O -0.67 -2.33 -0.83
N 0.28 0.24 -1.19
N 0.81 1.46 -1.27
H 0.77 0.75 1.97
H 0.02 -2.11 1.17
H -2.37 -1.08 -0.53
H -2.33 -2.64 0.46
H 0.04 -0.27 -2.02

15
N#Cc1cc([C@H]2CO2)[nH]n1 conformer 2, 9.2 kJ/mol
N -0.62 -2.16 3.89
C -0.46 -1.83 2.80
C -0.26 -1.38 1.46
C 0.15 -0.09 1.05
C 0.20 -0.18 -0.33
C 0.53 0.82 -1.35
C -0.12 2.14 -1.36
O 1.20 1.98 -0.86
N -0.16 -1.45 -0.64
N -0.45 -2.20 0.43
H 0.39 0.76 1.66
H 0.92 0.43 -2.28
H -0.87 2.34 -0.61
H -0.20 2.68 -2.30
H -0.23 -1.86 -1.55

N#Cc1cc(CO)n[nH]1

{"conformer": "1", "shape": "C4-C5-C6-O7 -161°; C5-C6-O7-H13 -28°; hydrogen bond O7-H···N8 2.19 Å", "energy_above_the_lowest_kj_per_mol": 0.0}
{"conformer": "2", "shape": "C4-C5-C6-O7 0°; C5-C6-O7-H13 -179°", "energy_above_the_lowest_kj_per_mol": 2.1}

14
N#Cc1cc(CO)n[nH]1 conformer 1, 0.0 kJ/mol
N -2.44 2.96 1.70
C -1.75 2.17 1.20
C -0.90 1.22 0.57
C -0.74 -0.14 0.78
C 0.25 -0.52 -0.14
C 0.83 -1.87 -0.41
O 2.07 -1.80 -1.07
N 0.67 0.52 -0.86
N -0.04 1.56 -0.41
H -1.26 -0.74 1.50
H 0.11 -2.45 -1.01
H 0.98 -2.41 0.53
H 2.09 -0.98 -1.57
H 0.12 2.48 -0.80

14
N#Cc1cc(CO)n[nH]1 conformer 2, 2.1 kJ/mol
N -0.75 -4.10 -0.42
C -0.43 -2.99 -0.30
C 0.00 -1.65 -0.14
C -0.71 -0.46 -0.11
C 0.28 0.52 0.07
C 0.09 2.00 0.18
O -1.30 2.25 0.07
N 1.50 -0.01 0.15
N 1.31 -1.32 0.02
H -1.77 -0.32 -0.21
H 0.65 2.50 -0.61
H 0.48 2.34 1.14
H -1.44 3.20 0.13
H 2.09 -1.95 0.04